# Computed conformers (isolated molecules, atoms numbered as in the SMILES, hydrogens last, machine-learned potential, ±0.4 kJ/mol)

## CC(=O)O/C=C/c1cccc(C(C)C)c1

conformer,shape,ΔE (kJ/mol)
1,C1-C2-O4-C5 180°; C2-O4-C5-C6 177°; C5-C6-C7-C8 164°; C10-C11-C12-C13 61°,0.00
2,C1-C2-O4-C5 179°; C2-O4-C5-C6 178°; C5-C6-C7-C8 163°; C10-C11-C12-C13 -121°,0.18
3,C1-C2-O4-C5 179°; C2-O4-C5-C6 180°; C5-C6-C7-C8 -10°; C10-C11-C12-C13 63°,0.33
4,C1-C2-O4-C5 -178°; C2-O4-C5-C6 -178°; C5-C6-C7-C8 13°; C10-C11-C12-C13 -116°,0.44

## CC(=O)O/C=C\c1cccc(C(C)C)c1

conformer,shape,ΔE (kJ/mol)
1,C1-C2-O4-C5 179°; C2-O4-C5-C6 -178°; C5-C6-C7-C8 174°; C10-C11-C12-C13 -120°,0.00
2,C1-C2-O4-C5 180°; C2-O4-C5-C6 -180°; C5-C6-C7-C8 180°; C10-C11-C12-C13 58°,0.78
3,C1-C2-O4-C5 -179°; C2-O4-C5-C6 -178°; C5-C6-C7-C8 -3°; C10-C11-C12-C13 -63°,0.89
4,C1-C2-O4-C5 -179°; C2-O4-C5-C6 179°; C5-C6-C7-C8 6°; C10-C11-C12-C13 -67°,1.08
5,C1-C2-O4-C5 179°; C2-O4-C5-C6 178°; C5-C6-C7-C8 2°; C10-C11-C12-C13 125°,1.17

## CC(=O)O/C=C/c1cccc(C2CC2)c1

conformer,shape,ΔE (kJ/mol)
1,C1-C2-O4-C5 180°; C2-O4-C5-C6 -177°; C5-C6-C7-C8 16°; C10-C11-C12-C13 35°,0.00
2,C1-C2-O4-C5 179°; C2-O4-C5-C6 179°; C5-C6-C7-C8 166°; C10-C11-C12-C13 124°,3.87
3,C1-C2-O4-C5 179°; C2-O4-C5-C6 178°; C5-C6-C7-C8 -8°; C10-C11-C12-C13 118°,3.91
4,C1-C2-O4-C5 179°; C2-O4-C5-C6 177°; C5-C6-C7-C8 164°; C10-C11-C12-C13 116°,4.00
5,C1-C2-O4-C5 -180°; C2-O4-C5-C6 177°; C5-C6-C7-C8 -16°; C10-C11-C12-C13 124°,4.01

## CC(=O)O/C=C\c1cccc(C2CC2)c1

conformer,shape,ΔE (kJ/mol)
1,C1-C2-O4-C5 180°; C2-O4-C5-C6 179°; C5-C6-C7-C8 -176°; C10-C11-C12-C13 -35°,0.00
2,C1-C2-O4-C5 -179°; C2-O4-C5-C6 -180°; C5-C6-C7-C8 -2°; C10-C11-C12-C13 -143°,0.22
3,C1-C2-O4-C5 179°; C2-O4-C5-C6 180°; C5-C6-C7-C8 -176°; C10-C11-C12-C13 149°,3.33
4,C1-C2-O4-C5 -178°; C2-O4-C5-C6 -179°; C5-C6-C7-C8 0°; C10-C11-C12-C13 54°,4.04

## CC(=O)O/C=C/c1cccc(CCO)c1

conformer,shape,ΔE (kJ/mol)
1,C1-C2-O4-C5 179°; C2-O4-C5-C6 180°; C5-C6-C7-C8 14°; C10-C11-C12-C13 -94°; C11-C12-C13-O14 62°,0.00
2,C1-C2-O4-C5 180°; C2-O4-C5-C6 177°; C5-C6-C7-C8 -17°; C10-C11-C12-C13 -83°; C11-C12-C13-O14 -62°,0.01
3,C1-C2-O4-C5 180°; C2-O4-C5-C6 -179°; C5-C6-C7-C8 171°; C10-C11-C12-C13 84°; C11-C12-C13-O14 -179°,4.97
4,C1-C2-O4-C5 -179°; C2-O4-C5-C6 177°; C5-C6-C7-C8 -18°; C10-C11-C12-C13 85°; C11-C12-C13-O14 -177°,5.62
5,C1-C2-O4-C5 -179°; C2-O4-C5-C6 -180°; C5-C6-C7-C8 167°; C10-C11-C12-C13 -101°; C11-C12-C13-O14 -69°,6.12

## CC(=O)O/C=C/c1cccc(O)c1

conformer,shape,ΔE (kJ/mol)
1,C1-C2-O4-C5 -179°; C2-O4-C5-C6 179°; C5-C6-C7-C8 164°; C10-C11-O12-H22 180°,0.00
2,C1-C2-O4-C5 180°; C2-O4-C5-C6 -177°; C5-C6-C7-C8 16°; C10-C11-O12-H22 0°,0.41
3,C1-C2-O4-C5 179°; C2-O4-C5-C6 176°; C5-C6-C7-C8 165°; C10-C11-O12-H22 0°,0.72
4,C1-C2-O4-C5 179°; C2-O4-C5-C6 179°; C5-C6-C7-C8 -8°; C10-C11-O12-H22 179°,0.92
5,C1-C2-O4-C5 -179°; C2-O4-C5-C6 3°; C5-C6-C7-C8 158°; C10-C11-O12-H22 0°,15.18